Computed conformers of N#CCSC(=O)CF (gas phase, atoms numbered as in the SMILES, hydrogens last, machine-learned potential, ±0.1 kcal/mol)

| conformer | shape | energy above the lowest (kcal/mol) |
| --- | --- | --- |
| 1 | C2-C3-S4-C5 80°; C3-S4-C5-O6 2°; S4-C5-C7-F8 -4° | 0.00 |
| 2 | C2-C3-S4-C5 180°; C3-S4-C5-O6 0°; S4-C5-C7-F8 -1° | 0.46 |
| 3 | C2-C3-S4-C5 -83°; C3-S4-C5-O6 -7°; S4-C5-C7-F8 167° | 2.52 |
| 4 | C2-C3-S4-C5 180°; C3-S4-C5-O6 0°; S4-C5-C7-F8 180° | 2.97 |